Conformers of CS(=O)(=O)c1cc(Cl)nnc1/N=N/c1nnsn1 (computed, gas phase, atoms numbered as in the SMILES, hydrogens last, ±0.004 eV):

{"conformer": "1", "shape": "C1-S2-C5-C6 -120°; N10-C11-N12-N13 -44°; N12-N13-C14-N15 -8°", "delta_e_ev": 0.000}
{"conformer": "2", "shape": "C1-S2-C5-C6 -118°; N10-C11-N12-N13 -44°; N12-N13-C14-N15 170°", "delta_e_ev": 0.016}
{"conformer": "3", "shape": "C1-S2-C5-C6 129°; N10-C11-N12-N13 -20°; N12-N13-C14-N15 29°", "delta_e_ev": 0.071}